Bond strengths, computed (gas phase, 298.15 K, machine-learned potential, ±2 kJ/mol)

CSC1CC(Cl)CCC1C1CC1:

bond: radicals formed; bond dissociation enthalpy (kJ/mol)
C-S: C[S] + ClC1C[CH]C(C2CC2)CC1; 300
C-S: methyl radical, [CH3] + [S]C1CC(Cl)CCC1C1CC1; 306
C-Cl: CSC1C[CH]CCC1C1CC1 + chlorine atom, [Cl]; 361
C-H: CS[C]1CC(Cl)CCC1C1CC1 + hydrogen atom, [H]; 386
C-H: [CH2]SC1CC(Cl)CCC1C1CC1 + hydrogen atom, [H]; 391
C-H: CSC1CC(Cl)CC[C]1C1CC1 + hydrogen atom, [H]; 401
C-C: CSC1[CH]CCC(Cl)C1 + [CH]1CC1; 405
C-H: CSC1C[C](Cl)CCC1C1CC1 + hydrogen atom, [H]; 406
C-H: CSC1CC(Cl)[CH]CC1C1CC1 + hydrogen atom, [H]; 412
C-H: CSC1[CH]C(Cl)CCC1C1CC1 + hydrogen atom, [H]; 415
C-H: CSC1CC(Cl)C[CH]C1C1CC1 + hydrogen atom, [H]; 416
C-H: CSC1CC(Cl)CCC1[C]1CC1 + hydrogen atom, [H]; 446
C-H: CSC1CC(Cl)CCC1C1[CH]C1 + hydrogen atom, [H]; 456

C=CC(CO)NC=CCCO:

C-N: C=C[CH]CO + [NH]C=CCCO; 240
C-C: C=C[CH]NC=CCCO + [CH2]O; 278
C-C: [CH2]C=CNC(C=C)CO + [CH2]O; 298
C-H: C=C[C](CO)NC=CCCO + hydrogen atom, [H]; 333
C-H: C=CC(CO)NC=C[CH]CO + hydrogen atom, [H]; 355
N-H: C=CC(CO)[N]C=CCCO + hydrogen atom, [H]; 356
C-C: vinyl radical, [CH]=C + OC[CH]NC=CCCO; 386
C-H: C=CC([CH]O)NC=CCCO + hydrogen atom, [H]; 395
C-H: C=CC(CO)NC=CC[CH]O + hydrogen atom, [H]; 399
C-O: [CH2]C(C=C)NC=CCCO + hydroxyl radical, [OH]; 403
C-O: [CH2]CC=CNC(C=C)CO + hydroxyl radical, [OH]; 403
C-N: C=CC([NH])CO + [CH]=CCCO; 420
C-C: [CH]=CNC(C=C)CO + [CH2]CO; 434
O-H: C=CC(CO)NC=CCC[O] + hydrogen atom, [H]; 437
O-H: C=CC(C[O])NC=CCCO + hydrogen atom, [H]; 443
C-H: C=CC(CO)N[C]=CCCO + hydrogen atom, [H]; 450
C-H: C=[C]C(CO)NC=CCCO + hydrogen atom, [H]; 455
C-H: C=CC(CO)NC=[C]CCO + hydrogen atom, [H]; 460
C-H: [CH]=CC(CO)NC=CCCO + hydrogen atom, [H]; 465

O=[N+]([O-])NC1CC(Cc2ccccc2)CO1:

N-N: O=[N+][O-] + [NH]C1CC(Cc2ccccc2)CO1; 210
C-C: O=[N+]([O-])NC1C[CH]CO1 + benzyl radical, [CH2]c1ccccc1; 320
C-H: O=[N+]([O-])NC1CC([CH]c2ccccc2)CO1 + hydrogen atom, [H]; 370
C-N: [NH][N+](=O)[O-] + [CH]1CC(Cc2ccccc2)CO1; 377
C-H: O=[N+]([O-])N[C]1CC(Cc2ccccc2)CO1 + hydrogen atom, [H]; 393
C-H: O=[N+]([O-])NC1CC(Cc2ccccc2)[CH]O1 + hydrogen atom, [H]; 398
C-H: O=[N+]([O-])NC1C[C](Cc2ccccc2)CO1 + hydrogen atom, [H]; 399
C-H: O=[N+]([O-])NC1[CH]C(Cc2ccccc2)CO1 + hydrogen atom, [H]; 415
N-H: O=[N+]([O-])[N]C1CC(Cc2ccccc2)CO1 + hydrogen atom, [H]; 423
C-C: [CH2]C1COC(N[N+](=O)[O-])C1 + phenyl radical, [c]1ccccc1; 431
C-H: O=[N+]([O-])NC1CC(Cc2[c]cccc2)CO1 + hydrogen atom, [H]; 471
C-H: O=[N+]([O-])NC1CC(Cc2c[c]ccc2)CO1 + hydrogen atom, [H]; 471
C-H: O=[N+]([O-])NC1CC(Cc2cc[c]cc2)CO1 + hydrogen atom, [H]; 473

CC(C)(C)c1ccc2nc(C(=O)O)[nH]c2c1:

C-C: methyl radical, [CH3] + C[C](C)c1ccc2nc(C(=O)O)[nH]c2c1; 316
C-C: tert-butyl radical, C[C](C)C + O=C(O)c1nc2cc[c]cc2[nH]1; 415
C-H: [CH2]C(C)(C)c1ccc2nc(C(=O)O)[nH]c2c1 + hydrogen atom, [H]; 428
N-H: CC(C)(C)c1ccc2c(c1)[N]C(C(=O)O)=N2 + hydrogen atom, [H]; 439
C-C: CC(C)(C)c1ccc2n[c][nH]c2c1 + O=[C]O; 468
C-H: CC(C)(C)c1[c]cc2nc(C(=O)O)[nH]c2c1 + hydrogen atom, [H]; 468
C-H: CC(C)(C)c1[c]c2[nH]c(C(=O)O)nc2cc1 + hydrogen atom, [H]; 472
C-O: CC(C)(C)c1ccc2nc([C]=O)[nH]c2c1 + hydroxyl radical, [OH]; 472
O-H: CC(C)(C)c1ccc2nc(C([O])=O)[nH]c2c1 + hydrogen atom, [H]; 478
C-H: CC(C)(C)c1c[c]c2nc(C(=O)O)[nH]c2c1 + hydrogen atom, [H]; 479

Cc1ccc(C=CC=NC2CO2)cc1:

C-H: Cc1ccc(C=CC=N[C]2CO2)cc1 + hydrogen atom, [H]; 358
C-N: Cc1ccc(C=CC=[N])cc1 + [CH]1CO1; 363
C-H: [CH2]c1ccc(C=CC=NC2CO2)cc1 + hydrogen atom, [H]; 367
C-H: Cc1ccc(C=C[C]=NC2CO2)cc1 + hydrogen atom, [H]; 400
C-H: Cc1ccc(C=CC=NC2[CH]O2)cc1 + hydrogen atom, [H]; 434
C-C: methyl radical, [CH3] + [c]1ccc(C=CC=NC2CO2)cc1; 434
C-H: Cc1ccc([C]=CC=NC2CO2)cc1 + hydrogen atom, [H]; 441
C-H: Cc1ccc(C=[C]C=NC2CO2)cc1 + hydrogen atom, [H]; 452
C-C: [CH]=Cc1ccc(C)cc1 + [CH]=NC1CO1; 455
C-H: Cc1c[c]c(C=CC=NC2CO2)cc1 + hydrogen atom, [H]; 469
C-H: Cc1[c]cc(C=CC=NC2CO2)cc1 + hydrogen atom, [H]; 471
C-C: Cc1cc[c]cc1 + [CH]=CC=NC1CO1; 500

O=CCC=CCOP(=O)(O)O:

C-C: formyl radical, [CH]=O + [CH2]C=CCOP(=O)(O)O; 312
C-O: [CH2]C=CCC=O + [O]P(=O)(O)O; 350
C-H: O=C[CH]C=CCOP(=O)(O)O + hydrogen atom, [H]; 359
C-H: O=CCC=C[CH]OP(=O)(O)O + hydrogen atom, [H]; 365
C-H: O=[C]CC=CCOP(=O)(O)O + hydrogen atom, [H]; 385
C-C: [CH2]C=O + [CH]=CCOP(=O)(O)O; 420
C-C: [CH]=CCC=O + [CH2]OP(=O)(O)O; 448
C-H: O=CC[C]=CCOP(=O)(O)O + hydrogen atom, [H]; 453
C-H: O=CCC=[C]COP(=O)(O)O + hydrogen atom, [H]; 458
O-P: [O]CC=CCC=O + O=[P](O)O; 496
O-H: [O]P(=O)(O)OCC=CCC=O + hydrogen atom, [H]; 497
O-P: O=CCC=CCO[P](=O)O + hydroxyl radical, [OH]; 525

CC(CO)C(C)(C)C:

C-C: C[CH]CO + tert-butyl radical, C[C](C)C; 344
C-C: C[CH]C(C)(C)C + [CH2]O; 347
C-C: C[C](C)C(C)CO + methyl radical, [CH3]; 355
C-C: methyl radical, [CH3] + CC(C)(C)[CH]CO; 364
C-O: [CH2]C(C)C(C)(C)C + hydroxyl radical, [OH]; 389
C-H: CC([CH]O)C(C)(C)C + hydrogen atom, [H]; 395
C-H: C[C](CO)C(C)(C)C + hydrogen atom, [H]; 404
C-H: [CH2]C(CO)C(C)(C)C + hydrogen atom, [H]; 422
C-H: [CH2]C(C)(C)C(C)CO + hydrogen atom, [H]; 424
O-H: CC(C[O])C(C)(C)C + hydrogen atom, [H]; 436

Fc1ccc(-c2ccnc(-c3cccs3)n2)cc1:

C-H: Fc1ccc(-c2c[c]nc(-c3cccs3)n2)cc1 + hydrogen atom, [H]; 447
C-H: Fc1c[c]c(-c2ccnc(-c3cccs3)n2)cc1 + hydrogen atom, [H]; 468
C-H: Fc1ccc(-c2[c]cnc(-c3cccs3)n2)cc1 + hydrogen atom, [H]; 475
C-H: Fc1[c]cc(-c2ccnc(-c3cccs3)n2)cc1 + hydrogen atom, [H]; 482
C-C: Fc1cc[c]cc1 + [c]1ccnc(-c2cccs2)n1; 483
C-H: Fc1ccc(-c2ccnc(-c3c[c]cs3)n2)cc1 + hydrogen atom, [H]; 483
C-H: Fc1ccc(-c2ccnc(-c3[c]ccs3)n2)cc1 + hydrogen atom, [H]; 489
C-H: Fc1ccc(-c2ccnc(-c3cc[c]s3)n2)cc1 + hydrogen atom, [H]; 491
C-C: Fc1ccc(-c2ccn[c]n2)cc1 + [c]1cccs1; 516
C-F: fluorine atom, [F] + [c]1ccc(-c2ccnc(-c3cccs3)n2)cc1; 530